**Calculated bond lengths and angles (gas phase, atoms numbered as in the SMILES, hydrogens last)**

Cc1ccc(N[C@@H](C(=O)O)[N+](=O)[O-])cc1:

bond     length (Å)
C1-C2    1.503
C2:C3    1.398
C3:C4    1.383
C4:C5    1.397
C5-N6    1.402
N6-C7    1.388
C7-C8    1.522
C8=O9    1.198
C8-O10   1.335
C7-N11   1.567
N11=O12  1.217
N11-O13  1.215
C5:C14   1.391
C14:C15  1.394
C15:C2   1.388

angle      value (degrees)
C1-C2-C3   120.7
C1-C2-C15  121.6
C3-C2-C15  117.6
C2-C3-C4   121.4
C3-C4-C5   120.3
C4-C5-N6   118.5
C4-C5-C14  119.1
N6-C5-C14  122.4
C5-N6-C7   121.5
N6-C7-C8   109.6
N6-C7-N11  113.1
C8-C7-N11  104.9
C7-C8-O9   123.7
C7-C8-O10  111.1

CCN(C)c1cc(S(N)(=O)=O)ccc1C:

bond     length (Å)
C1-C2    1.518
C2-N3    1.466
N3-C4    1.451
N3-C5    1.414
C5:C6    1.395
C6:C7    1.390
C7-S8    1.759
S8-N9    1.647
S8=O10   1.428
S8=O11   1.429
C7:C12   1.386
C12:C13  1.389
C13:C14  1.392
C14-C15  1.501
C14:C5   1.412

angle      value (degrees)
C1-C2-N3   112.8
C2-N3-C4   111.7
C2-N3-C5   113.9
C4-N3-C5   115.4
N3-C5-C6   121.7
N3-C5-C14  119.1
C6-C5-C14  119.2
C5-C6-C7   120.2
C6-C7-S8   118.9
C6-C7-C12  121.5
S8-C7-C12  119.6
C7-S8-N9   103.9
C7-S8-O10  107.7
C7-S8-O11  107.8

CNc1ccccc1S:

bond   length (Å)
C1-N2  1.446
N2-C3  1.381
C3:C4  1.399
C4:C5  1.390
C5:C6  1.388
C6:C7  1.391
C7:C8  1.389
C8-S9  1.771
C8:C3  1.410

angle     value (degrees)
C1-N2-C3  120.0
N2-C3-C4  122.1
N2-C3-C8  119.7
C4-C3-C8  118.2
C3-C4-C5  120.7
C4-C5-C6  120.8
C5-C6-C7  119.0
C6-C7-C8  120.8
C7-C8-S9  119.0
C7-C8-C3  120.4
S9-C8-C3  120.5

O=C(c1cnc2ncccc2n1)[N+](=O)[O-]:

bond     length (Å)
O1=C2    1.189
C2-C3    1.481
C3:C4    1.418
C4:N5    1.309
N5:C6    1.359
C6:N7    1.355
N7:C8    1.313
C8:C9    1.418
C9:C10   1.365
C10:C11  1.414
C11:N12  1.354
C2-N13   1.515
N13=O14  1.216
N13-O15  1.216
N12:C3   1.311
C11:C6   1.418

angle      value (degrees)
O1-C2-C3   127.5
O1-C2-N13  119.4
C3-C2-N13  113.0
C2-C3-C4   119.4
C2-C3-N12  117.3
C4-C3-N12  123.3
C3-C4-N5   121.9
C4-N5-C6   116.4
N5-C6-N7   116.4
N5-C6-C11  121.2
N7-C6-C11  122.4
C6-N7-C8   117.0
N7-C8-C9   124.9
C8-C9-C10  118.9

C=C[C@@H]1CCC(=O)[C@H](OC(C)=O)C1:

bond     length (Å)
C1=C2    1.332
C2-C3    1.497
C3-C4    1.531
C4-C5    1.532
C5-C6    1.507
C6=O7    1.207
C6-C8    1.522
C8-O9    1.418
O9-C10   1.354
C10-C11  1.496
C10=O12  1.202
C8-C13   1.521
C13-C3   1.532

angle       value (degrees)
C1-C2-C3    124.6
C2-C3-C4    110.8
C2-C3-C13   110.5
C4-C3-C13   110.1
C3-C4-C5    111.9
C4-C5-C6    110.0
C5-C6-O7    124.1
C5-C6-C8    113.6
O7-C6-C8    122.3
C6-C8-O9    110.6
C6-C8-C13   109.8
O9-C8-C13   108.3
C8-O9-C10   114.8
O9-C10-C11  110.8

CP(C)[C@H]1C=C[C@H](C=O)C=C1:

bond     length (Å)
C1-P2    1.834
P2-C3    1.838
P2-C4    1.881
C4-C5    1.491
C5=C6    1.335
C6-C7    1.502
C7-C8    1.521
C8=O9    1.205
C7-C10   1.503
C10=C11  1.334
C11-C4   1.496

angle       value (degrees)
C1-P2-C3    99.8
C1-P2-C4    100.4
C3-P2-C4    100.9
P2-C4-C5    114.3
P2-C4-C11   107.1
C5-C4-C11   112.3
C4-C5-C6    123.9
C5-C6-C7    123.7
C6-C7-C8    108.4
C6-C7-C10   112.1
C8-C7-C10   108.4
C7-C8-O9    124.5
C7-C10-C11  123.7
C10-C11-C4  123.8